## Enthalpies of homolysis (calculated, gas phase, 298.15 K, some bonds left out, from a machine-learned potential, ±0.5 kcal/mol)

### CNc1csnn1

| bond | radicals formed | enthalpy of homolysis (kcal/mol) |
| --- | --- | --- |
| C-N | [CH3] + [NH]c1csnn1 | 73.3 |
| N-H | C[N]c1csnn1 + [H] | 89.4 |
| C-H | [CH2]Nc1csnn1 + [H] | 92.1 |
| C-N | C[NH] + [c]1csnn1 | 106.0 |
| C-H | CNc1[c]snn1 + [H] | 112.1 |

### CNc1n[nH]c(OC)n1

| bond | radicals formed | enthalpy of homolysis (kcal/mol) |
| --- | --- | --- |
| C-O | CNc1n[nH]c([O])n1 + [CH3] | 54.0 |
| C-N | [CH3] + COc1nc([NH])n[nH]1 | 74.7 |
| N-H | CNC1=N[N]C(OC)=N1 + [H] | 85.7 |
| N-H | C[N]c1n[nH]c(OC)n1 + [H] | 90.6 |
| C-H | [CH2]Nc1n[nH]c(OC)n1 + [H] | 92.7 |
| C-H | [CH2]Oc1nc(NC)n[nH]1 + [H] | 99.5 |
| C-N | C[NH] + COc1n[c]n[nH]1 | 110.3 |
| C-O | CNc1n[c][nH]n1 + C[O] | 111.2 |

### CNc1n[nH]c2ncc(S(=O)(=O)Nc3ccccc3F)cc12

| bond | radicals formed | enthalpy of homolysis (kcal/mol) |
| --- | --- | --- |
| N-S | CNc1n[nH]c2ncc([S](=O)=O)cc12 + [NH]c1ccccc1F | 61.9 |
| C-N | [CH3] + [NH]c1n[nH]c2ncc(S(=O)(=O)Nc3ccccc3F)cc12 | 71.3 |
| N-H | C[N]c1n[nH]c2ncc(S(=O)(=O)Nc3ccccc3F)cc12 + [H] | 87.3 |
| C-S | CNc1n[nH]c2nc[c]cc12 + O=[S](=O)Nc1ccccc1F | 88.0 |
| N-H | CNC1=N[N]c2ncc(S(=O)(=O)Nc3ccccc3F)cc21 + [H] | 91.3 |
| C-H | [CH2]Nc1n[nH]c2ncc(S(=O)(=O)Nc3ccccc3F)cc12 + [H] | 92.8 |
| C-N | CNc1n[nH]c2ncc(S([NH])(=O)=O)cc12 + Fc1[c]cccc1 | 106.7 |
| C-N | C[NH] + O=S(=O)(Nc1ccccc1F)c1cnc2[nH]n[c]c2c1 | 107.6 |
| C-H | CNc1n[nH]c2n[c]c(S(=O)(=O)Nc3ccccc3F)cc12 + [H] | 109.4 |
| C-H | CNc1n[nH]c2ncc(S(=O)(=O)Nc3cc[c]cc3F)cc12 + [H] | 113.7 |
| C-H | CNc1n[nH]c2ncc(S(=O)(=O)Nc3ccccc3F)[c]c12 + [H] | 113.7 |
| C-H | CNc1n[nH]c2ncc(S(=O)(=O)Nc3c[c]ccc3F)cc12 + [H] | 113.7 |
| C-H | CNc1n[nH]c2ncc(S(=O)(=O)Nc3[c]cccc3F)cc12 + [H] | 115.0 |
| C-H | CNc1n[nH]c2ncc(S(=O)(=O)Nc3ccc[c]c3F)cc12 + [H] | 115.4 |
| C-F | CNc1n[nH]c2ncc(S(=O)(=O)Nc3[c]cccc3)cc12 + [F] | 126.7 |

### CNc1nc(N)n[nH]1

| bond | radicals formed | enthalpy of homolysis (kcal/mol) |
| --- | --- | --- |
| C-N | [CH3] + [NH]c1nc(N)n[nH]1 | 67.5 |
| N-H | CNC1=NC(N)=N[N]1 + [H] | 80.7 |
| N-H | CNc1nc([NH])n[nH]1 + [H] | 92.7 |
| C-H | [CH2]Nc1nc(N)n[nH]1 + [H] | 92.7 |
| C-N | C[NH] + Nc1n[c][nH]n1 | 109.1 |
| C-N | CNc1n[c]n[nH]1 + [NH2] | 113.2 |

### CNc1nc(NN)n(C(C)(CN)CC(=O)O)n1

| bond | radicals formed | enthalpy of homolysis (kcal/mol) |
| --- | --- | --- |
| N-N | CNc1nc([NH])n(C(C)(CN)CC(=O)O)n1 + [NH2] | 47.7 |
| C-N | CNC1=N[N]C(NN)=N1 + C[C](CN)CC(=O)O | 64.9 |
| C-C | CNc1nc(NN)n([C](C)CC(=O)O)n1 + [CH2]N | 73.1 |
| C-N | [CH3] + CC(CN)(CC(=O)O)n1nc([NH])nc1NN | 73.4 |
| N-H | CNc1nc([N]N)n(C(C)(CN)CC(=O)O)n1 + [H] | 73.8 |
| C-C | CNc1nc(NN)n([C](C)CN)n1 + [CH2]C(=O)O | 75.4 |
| C-C | CNc1nc(NN)n([C](CN)CC(=O)O)n1 + [CH3] | 77.6 |
| N-H | CNc1nc(N[NH])n(C(C)(CN)CC(=O)O)n1 + [H] | 80.8 |
| C-N | [CH2]C(C)(CC(=O)O)n1nc(NC)nc1NN + [NH2] | 86.2 |
| C-H | CNc1nc(NN)n(C(C)([CH]N)CC(=O)O)n1 + [H] | 87.5 |
| C-N | CNc1n[c]n(C(C)(CN)CC(=O)O)n1 + [NH]N | 89.1 |
| N-H | C[N]c1nc(NN)n(C(C)(CN)CC(=O)O)n1 + [H] | 89.6 |
| C-C | [CH2]C(C)(CN)n1nc(NC)nc1NN + O=[C]O | 91.7 |
| C-H | [CH2]Nc1nc(NN)n(C(C)(CN)CC(=O)O)n1 + [H] | 92.4 |
| C-H | CNc1nc(NN)n(C(C)([CH]C(=O)O)CN)n1 + [H] | 95.5 |
| N-H | CNc1nc(NN)n(C(C)(C[NH])CC(=O)O)n1 + [H] | 99.2 |
| C-H | [CH2]C(CN)(CC(=O)O)n1nc(NC)nc1NN + [H] | 102.9 |
| C-O | CNc1nc(NN)n(C(C)(CN)C[C]=O)n1 + [OH] | 108.5 |
| C-N | C[NH] + CC(CN)(CC(=O)O)n1n[c]nc1NN | 108.6 |
| O-H | CNc1nc(NN)n(C(C)(CN)CC([O])=O)n1 + [H] | 109.3 |

### CNc1ncc(Cl)nn1

| bond | radicals formed | enthalpy of homolysis (kcal/mol) |
| --- | --- | --- |
| C-N | [CH3] + [NH]c1ncc(Cl)nn1 | 85.4 |
| C-H | [CH2]Nc1ncc(Cl)nn1 + [H] | 92.5 |
| C-Cl | CNc1nc[c]nn1 + [Cl] | 93.2 |
| N-H | C[N]c1ncc(Cl)nn1 + [H] | 100.7 |
| C-H | CNc1n[c]c(Cl)nn1 + [H] | 105.8 |
| C-N | C[NH] + Clc1cn[c]nn1 | 110.5 |

### CNc1ncc(OC(F)(F)F)cc1OC

| bond | radicals formed | enthalpy of homolysis (kcal/mol) |
| --- | --- | --- |
| C-O | CNc1ncc(OC(F)(F)F)cc1[O] + [CH3] | 54.8 |
| C-O | CNc1ncc([O])cc1OC + F[C](F)F | 73.1 |
| C-N | [CH3] + COc1cc(OC(F)(F)F)cnc1[NH] | 78.0 |
| C-H | [CH2]Nc1ncc(OC(F)(F)F)cc1OC + [H] | 91.8 |
| N-H | C[N]c1ncc(OC(F)(F)F)cc1OC + [H] | 94.4 |
| C-H | [CH2]Oc1cc(OC(F)(F)F)cnc1NC + [H] | 98.4 |
| C-O | CNc1[c]cc(OC(F)(F)F)cn1 + C[O] | 102.7 |
| C-N | C[NH] + COc1[c]ncc(OC(F)(F)F)c1 | 103.1 |
| C-H | CNc1n[c]c(OC(F)(F)F)cc1OC + [H] | 109.9 |
| C-O | CNc1nc[c]cc1OC + [O]C(F)(F)F | 111.1 |
| C-H | CNc1ncc(OC(F)(F)F)[c]c1OC + [H] | 115.1 |
| C-F | CNc1ncc(O[C](F)F)cc1OC + [F] | 128.4 |

### CNc1ncc(S(=O)(=O)NC(OC(=O)O)c2ocnc2Cl)o1

| bond | radicals formed | enthalpy of homolysis (kcal/mol) |
| --- | --- | --- |
| C-O | CNc1ncc(S(=O)(=O)N[CH]c2ocnc2Cl)o1 + [O]C(=O)O | 71.7 |
| C-N | [CH3] + [NH]c1ncc(S(=O)(=O)NC(OC(=O)O)c2ocnc2Cl)o1 | 73.9 |
| N-S | CNc1ncc([S](=O)=O)o1 + [NH]C(OC(=O)O)c1ocnc1Cl | 77.3 |
| C-N | CNc1ncc(S([NH])(=O)=O)o1 + O=C(O)O[CH]c1ocnc1Cl | 79.6 |
| N-H | C[N]c1ncc(S(=O)(=O)NC(OC(=O)O)c2ocnc2Cl)o1 + [H] | 89.6 |
| C-H | CNc1ncc(S(=O)(=O)N[C](OC(=O)O)c2ocnc2Cl)o1 + [H] | 91.6 |
| C-S | CNc1nc[c]o1 + O=C(O)OC(N[S](=O)=O)c1ocnc1Cl | 93.1 |
| C-H | [CH2]Nc1ncc(S(=O)(=O)NC(OC(=O)O)c2ocnc2Cl)o1 + [H] | 95.6 |
| C-Cl | CNc1ncc(S(=O)(=O)NC(OC(=O)O)c2[c]nco2)o1 + [Cl] | 100.6 |
| C-O | CNc1ncc(S(=O)(=O)NC([O])c2ocnc2Cl)o1 + O=[C]O | 102.5 |
| N-H | CNc1ncc(S(=O)(=O)[N]C(OC(=O)O)c2ocnc2Cl)o1 + [H] | 104.4 |
| O-H | CNc1ncc(S(=O)(=O)NC(OC([O])=O)c2ocnc2Cl)o1 + [H] | 111.0 |
| C-O | CNc1ncc(S(=O)(=O)NC(O[C]=O)c2ocnc2Cl)o1 + [OH] | 112.1 |
| C-C | CNc1ncc(S(=O)(=O)N[CH]OC(=O)O)o1 + Clc1[c]ocn1 | 114.1 |
| C-N | C[NH] + O=C(O)OC(NS(=O)(=O)c1cn[c]o1)c1ocnc1Cl | 115.3 |
| C-H | CNc1ncc(S(=O)(=O)NC(OC(=O)O)c2o[c]nc2Cl)o1 + [H] | 119.6 |
| C-H | CNc1n[c]c(S(=O)(=O)NC(OC(=O)O)c2ocnc2Cl)o1 + [H] | 120.3 |